# Computed bond lengths and angles (gas phase, atoms numbered as in the SMILES, hydrogens last)

## CC(=O)O/N=C/C=C/Cc1ccccc1

bond: length (Å)
C1-C2: 1.498
C2=O3: 1.197
C2-O4: 1.372
O4-N5: 1.411
N5=C6: 1.280
C6-C7: 1.448
C7=C8: 1.339
C8-C9: 1.502
C9-C10: 1.503
C10:C11: 1.394
C11:C12: 1.391
C12:C13: 1.391
C13:C14: 1.391
C14:C15: 1.391
C15:C10: 1.394

angle: value (degrees)
C1-C2-O3: 125.4
C1-C2-O4: 117.8
O3-C2-O4: 116.8
C2-O4-N5: 114.0
O4-N5-C6: 108.7
N5-C6-C7: 119.4
C6-C7-C8: 121.3
C7-C8-C9: 125.6
C8-C9-C10: 114.2
C9-C10-C11: 120.6
C9-C10-C15: 120.6
C11-C10-C15: 118.8
C10-C11-C12: 120.7
C11-C12-C13: 120.1

## CC(=O)O/N=C\C=C/Cc1ccccc1

bond: length (Å)
C1-C2: 1.498
C2=O3: 1.196
C2-O4: 1.374
O4-N5: 1.410
N5=C6: 1.284
C6-C7: 1.452
C7=C8: 1.343
C8-C9: 1.498
C9-C10: 1.512
C10:C11: 1.395
C11:C12: 1.389
C12:C13: 1.392
C13:C14: 1.389
C14:C15: 1.392
C15:C10: 1.393

angle: value (degrees)
C1-C2-O3: 125.4
C1-C2-O4: 117.9
O3-C2-O4: 116.7
C2-O4-N5: 113.6
O4-N5-C6: 110.5
N5-C6-C7: 127.6
C6-C7-C8: 124.0
C7-C8-C9: 127.7
C8-C9-C10: 111.7
C9-C10-C11: 120.3
C9-C10-C15: 120.9
C11-C10-C15: 118.8
C10-C11-C12: 120.6
C11-C12-C13: 120.1

## NNC1CCNCC1

bond: length (Å)
N1-N2: 1.426
N2-C3: 1.457
C3-C4: 1.521
C4-C5: 1.521
C5-N6: 1.457
N6-C7: 1.458
C7-C8: 1.521
C8-C3: 1.522

angle: value (degrees)
N1-N2-C3: 114.3
N2-C3-C4: 109.3
N2-C3-C8: 111.1
C4-C3-C8: 109.9
C3-C4-C5: 110.6
C4-C5-N6: 109.3
C5-N6-C7: 111.3
N6-C7-C8: 109.4
C7-C8-C3: 110.4

## CN(C)[C@@H]1OCNC[C@@H]1Cc1cncnc1

bond: length (Å)
C1-N2: 1.457
N2-C3: 1.461
N2-C4: 1.443
C4-O5: 1.425
O5-C6: 1.424
C6-N7: 1.432
N7-C8: 1.459
C8-C9: 1.536
C9-C10: 1.532
C10-C11: 1.500
C11:C12: 1.389
C12:N13: 1.335
N13:C14: 1.331
C14:N15: 1.334
N15:C16: 1.332
C9-C4: 1.535
C16:C11: 1.393

angle: value (degrees)
C1-N2-C3: 108.9
C1-N2-C4: 112.0
C3-N2-C4: 114.6
N2-C4-O5: 110.3
N2-C4-C9: 114.4
O5-C4-C9: 110.9
C4-O5-C6: 111.3
O5-C6-N7: 114.1
C6-N7-C8: 110.5
N7-C8-C9: 113.2
C8-C9-C10: 112.8
C8-C9-C4: 107.5
C10-C9-C4: 114.1
C9-C10-C11: 112.2